## Geometry and vibrations, calculated (gas phase, Å, at the energy minimum)

### NCC1=C[C@H]1O, C4H7NO

13
NCC1=C[C@H]1O C4H7NO
N -1.9985 -0.7207 -0.8366
C -0.9670 0.3060 -0.8629
C 0.0738 0.1995 0.1907
C 0.5491 -0.4353 1.2328
C 1.3382 0.7246 0.7609
O 2.5738 0.5657 0.0997
H -1.5753 -1.6358 -0.9183
H -2.4753 -0.7058 0.0554
H -0.4802 0.2920 -1.8389
H -1.4429 1.2845 -0.7829
H 0.4675 -1.2464 1.9345
H 1.3783 1.6566 1.3113
H 2.5585 -0.2849 -0.3458

Frequencies (harmonic, cm-1): 75, 157, 197, 268, 287, 381, 480, 594, 738, 746, 890, 896, 951, 998, 1045, 1078, 1127, 1182, 1228, 1270, 1378, 1390, 1424, 1478, 1669, 1778, 3050, 3087, 3150, 3259, 3504, 3588, 3826
Zero-point energy: 282 kJ/mol
Entropy at 298.15 K (vibrations below 60 cm^-1 counted as 60): 340.6 J/(mol K)
Rotational constants (GHz): 9.523, 1.955, 1.784

### NC[C@H]1C=C1B(O)O, C4H8BNO2

16
NC[C@H]1C=C1B(O)O C4H8BNO2
N 1.6041 0.5528 -0.8133
C 0.8455 -0.6328 -1.2662
C -0.6268 -0.3912 -1.0431
C -1.4734 -1.3310 -0.2561
C -1.1148 -0.2631 0.3950
B -0.7760 0.5837 1.6509
O -1.6662 0.6805 2.6758
O 0.4236 1.2068 1.7096
H 2.5986 0.3998 -0.9282
H 1.3705 1.3430 -1.4031
H 1.1680 -1.4774 -0.6574
H 1.0473 -0.8754 -2.3139
H -1.0998 0.2405 -1.7927
H -1.9414 -2.2982 -0.2407
H -1.3088 1.2192 3.3853
H 0.9497 1.0429 0.8981

Frequencies (harmonic, cm-1): 80, 124, 177, 183, 242, 314, 375, 405, 470, 565, 599, 636, 665, 753, 862, 909, 919, 976, 1000, 1031, 1037, 1055, 1072, 1193, 1198, 1218, 1314, 1357, 1396, 1422, 1455, 1512, 1651, 1787, 3010, 3071, 3090, 3269, 3409, 3486, 3568, 3853
Zero-point energy: 339 kJ/mol
Entropy at 298.15 K (vibrations below 60 cm^-1 counted as 60): 373.1 J/(mol K)
Rotational constants (GHz): 3.183, 1.557, 1.093

### NC[C@H]1C=C1C(=O)O, C5H7NO2

15
NC[C@H]1C=C1C(=O)O C5H7NO2
N 1.5423 -0.4867 0.6619
C 1.2545 0.4426 -0.4498
C -0.0945 1.0730 -0.2021
C -1.2141 0.9724 -1.2052
C -1.2941 0.1679 -0.1929
C -1.8610 -1.0173 0.4809
O -3.0310 -1.2868 0.4767
O -0.9422 -1.7677 1.0917
H 2.3807 -1.0215 0.4729
H 1.7255 0.0401 1.5078
H 1.2118 -0.1484 -1.3642
H 2.0308 1.2021 -0.5729
H -0.0911 1.9118 0.4904
H -1.5763 1.2957 -2.1626
H -0.0412 -1.3772 0.9675

Frequencies (harmonic, cm-1): 83, 123, 192, 216, 255, 343, 403, 434, 530, 639, 698, 763, 803, 870, 920, 960, 990, 1018, 1038, 1051, 1074, 1194, 1207, 1252, 1320, 1386, 1423, 1476, 1512, 1654, 1791, 1835, 3024, 3081, 3097, 3251, 3290, 3491, 3574
Zero-point energy: 313 kJ/mol
Entropy at 298.15 K (vibrations below 60 cm^-1 counted as 60): 363.5 J/(mol K)
Rotational constants (GHz): 3.369, 1.677, 1.174

### NC[C@H]1C=C1CO, C5H9NO

16
NC[C@H]1C=C1CO C5H9NO
N -0.0071 -0.5849 1.7702
C -0.9873 -0.9190 0.7203
C -0.2943 -0.9077 -0.6202
C -0.8175 -0.1060 -1.7831
C 0.1874 0.4136 -1.1525
C 1.1616 1.4738 -0.8138
O 1.0314 1.8617 0.5386
H 0.6963 -1.3120 1.8222
H -0.4534 -0.5549 2.6782
H -1.4750 -1.8835 0.8939
H -1.7549 -0.1453 0.7318
H 0.3009 -1.7984 -0.8236
H -1.5470 -0.0670 -2.5701
H 0.9962 2.3563 -1.4299
H 2.1712 1.1008 -1.0204
H 0.7917 1.0723 1.0583

Frequencies (harmonic, cm-1): 91, 115, 182, 233, 286, 320, 411, 500, 581, 707, 720, 744, 862, 926, 977, 986, 1037, 1053, 1070, 1076, 1095, 1192, 1206, 1271, 1313, 1358, 1389, 1423, 1498, 1511, 1517, 1653, 1828, 2994, 3006, 3051, 3087, 3093, 3281, 3489, 3528, 3575
Zero-point energy: 360 kJ/mol
Entropy at 298.15 K (vibrations below 60 cm^-1 counted as 60): 355.9 J/(mol K)
Rotational constants (GHz): 3.290, 2.588, 1.581

### Nc1ccc(C2=C[C@H]2C(F)(F)F)cc1, C10H8F3N

22
Nc1ccc(C2=C[C@H]2C(F)(F)F)cc1 C10H8F3N
N -1.3201 3.3505 1.9787
C -0.8319 2.2993 1.2127
C -1.3026 0.9986 1.4088
C -0.8555 -0.0372 0.6052
C 0.0679 0.1984 -0.4156
C 0.5230 -0.8875 -1.2405
C 1.2297 -1.4067 -2.2001
C 0.3287 -2.3526 -1.4724
C 0.8939 -3.3441 -0.5002
F -0.0067 -3.6632 0.4475
F 1.2332 -4.4950 -1.1023
F 1.9811 -2.8893 0.1261
C 0.5380 1.5017 -0.6097
C 0.0949 2.5381 0.1903
H -0.7174 4.1534 2.0359
H -1.6885 3.0881 2.8768
H -2.0217 0.8039 2.1935
H -1.2166 -1.0437 0.7678
H 1.9348 -1.3239 -3.0035
H -0.5819 -2.7283 -1.9328
H 1.2559 1.6963 -1.3948
H 0.4617 3.5432 0.0285

Frequencies (harmonic, cm-1): 32, 45, 48, 105, 147, 232, 260, 275, 314, 375, 404, 414, 424, 454, 509, 523, 548, 577, 612, 653, 672, 699, 705, 745, 830, 836, 847, 852, 921, 962, 977, 1013, 1032, 1060, 1088, 1145, 1167, 1172, 1183, 1198, 1250, 1316, 1320, 1327, 1358, 1404, 1470, 1552, 1624, 1654, 1673, 1820, 3101, 3175, 3177, 3195, 3196, 3303, 3576, 3682
Zero-point energy: 420 kJ/mol
Entropy at 298.15 K (vibrations below 60 cm^-1 counted as 60): 461.0 J/(mol K)
Rotational constants (GHz): 1.818, 0.326, 0.296

### Nc1ccc(C2=C[C@H]2[SiH3])cc1, C9H11NSi

22
Nc1ccc(C2=C[C@H]2[SiH3])cc1 C9H11NSi
N 2.8100 0.5338 2.9870
C 1.9380 0.4615 1.9052
C 2.3663 0.8334 0.6247
C 1.4866 0.8197 -0.4417
C 0.1518 0.4354 -0.2642
C -0.7767 0.4159 -1.3606
C -1.1180 0.5927 -2.5981
C -2.2255 0.0826 -1.6814
Si -2.7968 -1.6848 -1.7601
C -0.2705 0.0650 1.0145
C 0.6075 0.0790 2.0871
H 3.7847 0.4557 2.7518
H 2.5641 -0.0494 3.7685
H 3.3946 1.1368 0.4754
H 1.8289 1.1074 -1.4263
H -0.8874 0.8827 -3.6047
H -2.9688 0.8162 -1.3625
H -3.2734 -2.1587 -0.4401
H -1.6654 -2.5319 -2.1917
H -3.9141 -1.8523 -2.7157
H -1.2995 -0.2358 1.1599
H 0.2635 -0.2049 3.0731

Frequencies (harmonic, cm-1): 51, 54, 88, 109, 157, 254, 257, 304, 346, 375, 412, 433, 481, 515, 585, 599, 628, 658, 668, 700, 741, 771, 826, 829, 846, 878, 945, 954, 960, 974, 975, 989, 1031, 1042, 1086, 1118, 1143, 1191, 1235, 1304, 1312, 1324, 1355, 1467, 1549, 1622, 1653, 1672, 1817, 2222, 2232, 2244, 3028, 3173, 3174, 3192, 3195, 3293, 3574, 3679
Zero-point energy: 444 kJ/mol
Entropy at 298.15 K (vibrations below 60 cm^-1 counted as 60): 441.2 J/(mol K)
Rotational constants (GHz): 2.543, 0.452, 0.402